**Calculated enthalpies of homolysis of FCC1C=CCCC1Cc1ccccc1 (isolated molecules, 298.15 K, machine-learned potential, ±0.03 eV)**

bond,radicals formed,enthalpy of homolysis (eV)
C-C,[CH2]F + [CH]1C=CCCC1Cc1ccccc1,3.286
C-C,FCC1[CH]CCC=C1 + [CH2]c1ccccc1 (benzyl radical),3.339
C-H,FC[C]1C=CCCC1Cc1ccccc1 + [H] (hydrogen atom),3.598
C-H,FCC1C=C[CH]CC1Cc1ccccc1 + [H] (hydrogen atom),3.637
C-H,FCC1C=CCCC1[CH]c1ccccc1 + [H] (hydrogen atom),3.867
C-H,FCC1C=CCC[C]1Cc1ccccc1 + [H] (hydrogen atom),4.220
C-H,FCC1C=CC[CH]C1Cc1ccccc1 + [H] (hydrogen atom),4.279
C-H,F[CH]C1C=CCCC1Cc1ccccc1 + [H] (hydrogen atom),4.324
C-C,[CH2]C1CCC=CC1CF + [c]1ccccc1 (phenyl radical),4.473
C-H,FCC1C=[C]CCC1Cc1ccccc1 + [H] (hydrogen atom),4.735
C-H,FCC1[C]=CCCC1Cc1ccccc1 + [H] (hydrogen atom),4.746
C-H,FCC1C=CCCC1Cc1[c]cccc1 + [H] (hydrogen atom),4.868
C-H,FCC1C=CCCC1Cc1c[c]ccc1 + [H] (hydrogen atom),4.876
C-H,FCC1C=CCCC1Cc1cc[c]cc1 + [H] (hydrogen atom),4.895
C-F,[F] (fluorine atom) + [CH2]C1C=CCCC1Cc1ccccc1,4.929